Computed forces (±0.2 kcal/mol/Å), one bond to hydrogen stretched or pressed. Atoms in the order of the SMILES, hydrogens last

molecule,bond,relaxed length (Å),length (Å),"force on H, away from its neighbour (kcal/mol/Å)",energy above the relaxed shape (kcal/mol)
Cl[C@@H]1C=C1Oc1ccccc1,C8–H15,1.081,0.994,90.8,3.6
CC(=O)N[C@@H]1CC[C@@H](CCl)C1,C9–H23,1.085,1.411,-103.0,22.7
O=[N+]([O-])c1ccc(C2C=CCC=C2)cc1,C5–H16,1.078,0.991,91.7,3.6